## Calculated conformers (gas phase, atoms numbered as in the SMILES, hydrogens last, machine-learned potential, ±0.1 kcal/mol)

### CN(CCO)C(F)(F)[C@]1(CO)C[C@@H](B(O)O)[C@@H](NO)c2[nH]cnc21

conformer	shape	relative energy (kcal/mol)
1	C1-N2-C3-C4 -72°; N2-C3-C4-O5 75°; C3-C4-O5-H32 -176°; C1-N2-C6-F7 39°; N2-C6-C9-C10 -69°	0.00
2	C1-N2-C3-C4 -89°; N2-C3-C4-O5 66°; C3-C4-O5-H32 67°; C1-N2-C6-F7 167°; N2-C6-C9-C10 -45°	1.30
3	C1-N2-C3-C4 -54°; N2-C3-C4-O5 -60°; C3-C4-O5-H32 176°; C1-N2-C6-F7 29°; N2-C6-C9-C10 -76°; hydrogen bond O11-H···N23 2.07 Å; hydrogen bond O19-H···O16 2.27 Å	1.78
4	C1-N2-C3-C4 -65°; N2-C3-C4-O5 -173°; C3-C4-O5-H32 -67°; C1-N2-C6-F7 -157°; N2-C6-C9-C10 179°	4.72
5	C1-N2-C3-C4 81°; N2-C3-C4-O5 -73°; C3-C4-O5-H32 178°; C1-N2-C6-F7 40°; N2-C6-C9-C10 -72°	5.43

### CCO[C@]12CCCC[C@]1(C(F)(F)F)[C@H](OC(F)(F)F)C[C@H](Cl)C2

conformer	shape	relative energy (kcal/mol)
1	C1-C2-O3-C4 167°; C2-O3-C4-C5 -74°; C8-C9-C10-F11 71°; C9-C14-O15-C16 123°; C14-O15-C16-F17 179°	0.00
2	C1-C2-O3-C4 -175°; C2-O3-C4-C5 -56°; C8-C9-C10-F11 61°; C9-C14-O15-C16 129°; C14-O15-C16-F17 58°; O3 on C4 axial; C23 on C4 equatorial; C10 on C9 axial; C14 on C9 equatorial; O3 on C4 axial; C5 on C4 equatorial; C8 on C9 equatorial; C10 on C9 axial; O15 on C14 axial; Cl22 on C21 axial	1.88

### CCO[C@]12CCCC[C@]1(C(F)(F)F)[C@@H](OC(F)(F)F)C[C@H](Cl)C2

conformer	shape	relative energy (kcal/mol)
1	C1-C2-O3-C4 -175°; C2-O3-C4-C5 -55°; C8-C9-C10-F11 65°; C9-C14-O15-C16 -131°; C14-O15-C16-F17 -177°; O3 on C4 axial; C23 on C4 equatorial; C10 on C9 axial; C14 on C9 equatorial; O3 on C4 axial; C5 on C4 equatorial; C8 on C9 equatorial; C10 on C9 axial; O15 on C14 equatorial; Cl22 on C21 axial	0.00
2	C1-C2-O3-C4 169°; C2-O3-C4-C5 -73°; C8-C9-C10-F11 -160°; C9-C14-O15-C16 -130°; C14-O15-C16-F17 -57°	2.83
3	C1-C2-O3-C4 -172°; C2-O3-C4-C5 -49°; C8-C9-C10-F11 -71°; C9-C14-O15-C16 -135°; C14-O15-C16-F17 -57°	4.30

### CC(C)C[C@H](N=O)c1ccc(C#N)cc1

conformer	shape	relative energy (kcal/mol)
1	C1-C2-C4-C5 -59°; C2-C4-C5-N6 -61°; C4-C5-N6-O7 118°; C4-C5-C8-C9 63°	0.00
2	C1-C2-C4-C5 -177°; C2-C4-C5-N6 -178°; C4-C5-N6-O7 -9°; C4-C5-C8-C9 -120°	0.67
3	C1-C2-C4-C5 170°; C2-C4-C5-N6 -164°; C4-C5-N6-O7 119°; C4-C5-C8-C9 -130°	1.14
4	C1-C2-C4-C5 -64°; C2-C4-C5-N6 -67°; C4-C5-N6-O7 -20°; C4-C5-C8-C9 -116°	1.28
5	C1-C2-C4-C5 -74°; C2-C4-C5-N6 -174°; C4-C5-N6-O7 111°; C4-C5-C8-C9 -123°	1.51

### C/N=C(/CC(C)(C)C)[Si](C)(C)C

conformer	shape	relative energy (kcal/mol)
1	N2-C3-C4-C5 -81°; C3-C4-C5-C6 -52°; N2-C3-Si9-C10 70°	0.00
2	N2-C3-C4-C5 -1°; C3-C4-C5-C6 -61°; N2-C3-Si9-C10 61°	0.72

### C#Cc1c[nH]c(C(=O)O)n1

conformer	shape	relative energy (kcal/mol)
1	N5-C6-C7-O8 0°; C6-C7-O9-H14 0°; hydrogen bond O9-H···N10 2.18 Å	0.00
2	N5-C6-C7-O8 0°; C6-C7-O9-H14 180°	2.31
3	N5-C6-C7-O8 180°; C6-C7-O9-H14 180°	4.41